## Geometry (calculated, gas phase, Å, at the energy minimum)

### CC/N=C\CS, C4H9NS

15
CC/N=C\CS C4H9NS
C -0.684 1.467 -1.344
C -0.593 1.080 0.124
N 0.797 0.858 0.496
C 1.267 -0.323 0.510
C 0.562 -1.610 0.192
S 0.222 -2.551 1.712
H -0.029 2.311 -1.551
H -1.704 1.744 -1.606
H -0.377 0.638 -1.981
H -0.955 1.903 0.739
H -1.235 0.218 0.327
H 2.307 -0.433 0.810
H 1.227 -2.253 -0.382
H -0.351 -1.470 -0.377
H -0.457 -1.579 2.331

Rotational constants (GHz): 6.643, 1.287, 1.238

### CC(=O)Cn1cncc1/C=C/C(F)(F)F, C9H9F3N2O

24
CC(=O)Cn1cncc1/C=C/C(F)(F)F C9H9F3N2O
C 2.529 -0.527 0.355
C 2.108 0.913 0.422
O 2.667 1.799 -0.179
C 0.932 1.271 1.333
N -0.018 0.201 1.522
C -0.166 -0.553 2.640
N -1.053 -1.511 2.488
C -1.497 -1.378 1.202
C -0.872 -0.326 0.569
C -0.975 0.224 -0.764
C -1.657 -0.343 -1.763
C -1.755 0.279 -3.112
F -1.066 1.419 -3.209
F -3.028 0.554 -3.429
F -1.294 -0.548 -4.061
H 3.464 -0.603 -0.189
H 1.759 -1.113 -0.150
H 2.635 -0.943 1.357
H 1.343 1.526 2.311
H 0.450 2.162 0.936
H 0.396 -0.351 3.537
H -2.254 -2.030 0.801
H -0.465 1.160 -0.961
H -2.182 -1.281 -1.657

Rotational constants (GHz): 0.837, 0.356, 0.280